**Isomers, computed (gas phase, 298.15 K)**

**C8H9NO (±1.9 kJ/mol)**

isomer	relative enthalpy (kJ/mol)
CC(=O)c1ccc(N)cc1	0
CCc1cccnc1C=O	55
N=C(CO)c1ccccc1	64
c1cc2c(cn1)CCOC2	72
C/C(=C/O)c1ccncc1	88
C=Cc1ncccc1CO	110
C=Cc1ccncc1CO	114
C#CC/C(=C\C=C)C(N)=O	239

**C5H4ClFN2OS (±0.9 kJ/mol)**

isomer	relative enthalpy (kJ/mol)
O/N=C\Cc1sc(Cl)nc1F	0
O/N=C/Cc1sc(Cl)nc1F	1

**C10H12N2 (±2 kJ/mol)**

isomer	relative enthalpy (kJ/mol)
CC(C)c1ccc2nc[nH]c2c1	0
Cc1ccc([C@H](C#N)CN)cc1	58
C/N=C/C=C/c1ccc(N)cc1	117